**Bond strengths, calculated (isolated molecules, 298.15 K, some bonds left out, ±2 kJ/mol)**

O=C(NCC1CC1)c1cccc(C2CC2)c1:

| bond | radicals formed | bond dissociation enthalpy (kJ/mol) |
| --- | --- | --- |
| C-C | O=C(NCC1CC1)c1c[c]ccc1 + [CH]1CC1 | 473.3 |
| C-H | O=C(NCC1CC1)c1c[c]cc(C2CC2)c1 + hydrogen atom ([H]) | 471.2 |
| C-H | O=C(NCC1CC1)c1cc[c]c(C2CC2)c1 + hydrogen atom ([H]) | 470.6 |
| C-H | O=C(NCC1CC1)c1[c]c(C2CC2)ccc1 + hydrogen atom ([H]) | 469.3 |
| C-H | O=C(NCC1CC1)c1[c]ccc(C2CC2)c1 + hydrogen atom ([H]) | 464.3 |
| C-H | O=C(NCC1[CH]C1)c1cccc(C2CC2)c1 + hydrogen atom ([H]) | 455.5 |
| C-H | O=C(NCC1CC1)c1cccc(C2[CH]C2)c1 + hydrogen atom ([H]) | 452.7 |
| C-H | O=C(NC[C]1CC1)c1cccc(C2CC2)c1 + hydrogen atom ([H]) | 445.7 |
| N-H | O=C([N]CC1CC1)c1cccc(C2CC2)c1 + hydrogen atom ([H]) | 443.2 |
| C-C | O=[C]NCC1CC1 + [c]1cccc(C2CC2)c1 | 423.3 |
| C-H | O=C(NCC1CC1)c1cccc([C]2CC2)c1 + hydrogen atom ([H]) | 410.8 |
| C-N | O=[C]c1cccc(C2CC2)c1 + [NH]CC1CC1 | 402.5 |
| C-N | [NH]C(=O)c1cccc(C2CC2)c1 + [CH2]C1CC1 | 385.5 |
| C-C | [CH2]NC(=O)c1cccc(C2CC2)c1 + [CH]1CC1 | 385.1 |
| C-H | O=C(N[CH]C1CC1)c1cccc(C2CC2)c1 + hydrogen atom ([H]) | 383.9 |

OCC=CCCO:

| bond | radicals formed | bond dissociation enthalpy (kJ/mol) |
| --- | --- | --- |
| C-H | OC[C]=CCCO + hydrogen atom ([H]) | 453.2 |
| C-H | OCC=[C]CCO + hydrogen atom ([H]) | 451.2 |
| O-H | [O]CCC=CCO + hydrogen atom ([H]) | 442.1 |
| O-H | [O]CC=CCCO + hydrogen atom ([H]) | 441.6 |
| C-C | [CH]=CCO + [CH2]CO | 427.4 |
| C-C | [CH2]O + [CH]=CCCO | 409.1 |
| C-O | [CH2]CC=CCO + hydroxyl radical ([OH]) | 398.4 |
| C-H | O[CH]CC=CCO + hydrogen atom ([H]) | 393.6 |
| C-H | OC[CH]C=CCO + hydrogen atom ([H]) | 365.8 |
| C-H | O[CH]C=CCCO + hydrogen atom ([H]) | 336.9 |
| C-O | hydroxyl radical ([OH]) + [CH2]C=CCCO | 332.3 |
| C-C | [CH2]C=CCO + [CH2]O | 304.8 |

COc1scnc1Cl:

| bond | radicals formed | bond dissociation enthalpy (kJ/mol) |
| --- | --- | --- |
| C-H | COc1s[c]nc1Cl + hydrogen atom ([H]) | 466.5 |
| C-O | methoxy radical (C[O]) + Clc1[c]scn1 | 429.0 |
| C-H | [CH2]Oc1scnc1Cl + hydrogen atom ([H]) | 410.4 |
| C-Cl | COc1[c]ncs1 + chlorine atom ([Cl]) | 399.5 |
| C-O | methyl radical ([CH3]) + [O]c1scnc1Cl | 205.9 |

CNC1(C(F)(F)F)CC(N)(NC(C)=O)C([N+](=O)[O-])N1CN:

| bond | radicals formed | bond dissociation enthalpy (kJ/mol) |
| --- | --- | --- |
| C-F | CNC1([C](F)F)CC(N)(NC(C)=O)C([N+](=O)[O-])N1CN + fluorine atom ([F]) | 525.3 |
| N-H | CNC1(C(F)(F)F)CC(N)([N]C(C)=O)C([N+](=O)[O-])N1CN + hydrogen atom ([H]) | 455.6 |
| N-H | CNC1(C(F)(F)F)CC([NH])(NC(C)=O)C([N+](=O)[O-])N1CN + hydrogen atom ([H]) | 439.1 |
| N-H | CNC1(C(F)(F)F)CC(N)(NC(C)=O)C([N+](=O)[O-])N1C[NH] + hydrogen atom ([H]) | 429.8 |
| C-H | CNC1(C(F)(F)F)[CH]C(N)(NC(C)=O)C([N+](=O)[O-])N1CN + hydrogen atom ([H]) | 418.7 |
| N-H | C[N]C1(C(F)(F)F)CC(N)(NC(C)=O)C([N+](=O)[O-])N1CN + hydrogen atom ([H]) | 414.0 |
| C-H | [CH2]C(=O)NC1(N)CC(NC)(C(F)(F)F)N(CN)C1[N+](=O)[O-] + hydrogen atom ([H]) | 411.4 |
| C-N | CNC1(C(F)(F)F)CC([NH])(N)C([N+](=O)[O-])N1CN + acetyl radical (C[C]=O) | 409.5 |
| C-H | CNC1(C(F)(F)F)CC(N)(NC(C)=O)C([N+](=O)[O-])N1[CH]N + hydrogen atom ([H]) | 388.6 |
| C-H | [CH2]NC1(C(F)(F)F)CC(N)(NC(C)=O)C([N+](=O)[O-])N1CN + hydrogen atom ([H]) | 388.2 |
| C-C | CNC1(C(F)(F)F)CC(N)(N[C]=O)C([N+](=O)[O-])N1CN + methyl radical ([CH3]) | 373.8 |
| C-N | CNC1(C(F)(F)F)C[C](N)C([N+](=O)[O-])N1CN + CC([NH])=O | 369.9 |
| C-C | CN[C]1CC(N)(NC(C)=O)C([N+](=O)[O-])N1CN + F[C](F)F | 365.3 |
| C-N | CNC1(C(F)(F)F)C[C](NC(C)=O)C([N+](=O)[O-])N1CN + amino radical ([NH2]) | 351.2 |
| C-N | methyl radical ([CH3]) + CC(=O)NC1(N)CC([NH])(C(F)(F)F)N(CN)C1[N+](=O)[O-] | 349.8 |
| C-H | CNC1(C(F)(F)F)CC(N)(NC(C)=O)[C]([N+](=O)[O-])N1CN + hydrogen atom ([H]) | 346.5 |
| C-N | [CH2]N1C([N+](=O)[O-])C(N)(NC(C)=O)CC1(NC)C(F)(F)F + amino radical ([NH2]) | 344.8 |
| C-N | CNC1(C(F)(F)F)CC(N)(NC(C)=O)C([N+](=O)[O-])[N]1 + [CH2]N | 342.4 |
| C-N | C[NH] + CC(=O)NC1(N)C[C](C(F)(F)F)N(CN)C1[N+](=O)[O-] | 326.7 |

C#CNNC1(O)c2nc(Nc3nnc(Cl)s3)sc2C1(F)C(O)Cl:

| bond | radicals formed | bond dissociation enthalpy (kJ/mol) |
| --- | --- | --- |
| C-H | [C]#CNNC1(O)c2nc(Nc3nnc(Cl)s3)sc2C1(F)C(O)Cl + hydrogen atom ([H]) | 498.6 |
| O-H | C#CNNC1([O])c2nc(Nc3nnc(Cl)s3)sc2C1(F)C(O)Cl + hydrogen atom ([H]) | 475.2 |
| C-F | C#CNNC1(O)[C](C(O)Cl)c2sc(Nc3nnc(Cl)s3)nc21 + fluorine atom ([F]) | 458.7 |
| C-N | [C]#C + [NH]NC1(O)c2nc(Nc3nnc(Cl)s3)sc2C1(F)C(O)Cl | 426.5 |
| C-H | C#CNNC1(O)c2nc(Nc3nnc(Cl)s3)sc2C1(F)[C](O)Cl + hydrogen atom ([H]) | 408.3 |
| C-O | C#CNNC1(O)c2nc(Nc3nnc(Cl)s3)sc2C1(F)[CH]Cl + hydroxyl radical ([OH]) | 407.5 |
| C-Cl | C#CNNC1(O)c2nc(Nc3nn[c]s3)sc2C1(F)C(O)Cl + chlorine atom ([Cl]) | 404.9 |
| C-N | C#CNNC1(O)c2n[c]sc2C1(F)C(O)Cl + [NH]c1nnc(Cl)s1 | 394.6 |
| C-O | C#CNN[C]1c2nc(Nc3nnc(Cl)s3)sc2C1(F)C(O)Cl + hydroxyl radical ([OH]) | 389.8 |
| C-N | C#CNNC1(O)c2nc([NH])sc2C1(F)C(O)Cl + Clc1nn[c]s1 | 382.1 |
| C-C | C#CNNC1(O)[C](F)c2sc(Nc3nnc(Cl)s3)nc21 + O[CH]Cl | 377.4 |
| N-H | C#CNNC1(O)c2nc([N]c3nnc(Cl)s3)sc2C1(F)C(O)Cl + hydrogen atom ([H]) | 366.0 |
| C-Cl | C#CNNC1(O)c2nc(Nc3nnc(Cl)s3)sc2C1(F)[CH]O + chlorine atom ([Cl]) | 350.6 |
| N-H | C#CN[N]C1(O)c2nc(Nc3nnc(Cl)s3)sc2C1(F)C(O)Cl + hydrogen atom ([H]) | 345.6 |
| N-H | C#C[N]NC1(O)c2nc(Nc3nnc(Cl)s3)sc2C1(F)C(O)Cl + hydrogen atom ([H]) | 318.3 |
| C-N | C#CN[NH] + O[C]1c2nc(Nc3nnc(Cl)s3)sc2C1(F)C(O)Cl | 277.5 |
| N-N | C#C[NH] + [NH]C1(O)c2nc(Nc3nnc(Cl)s3)sc2C1(F)C(O)Cl | 202.0 |

C=CC1CCSC1:

| bond | radicals formed | bond dissociation enthalpy (kJ/mol) |
| --- | --- | --- |
| C-H | [CH]=CC1CCSC1 + hydrogen atom ([H]) | 465.5 |
| C-H | C=[C]C1CCSC1 + hydrogen atom ([H]) | 452.5 |
| C-C | vinyl radical ([CH]=C) + [CH]1CCSC1 | 414.4 |
| C-H | C=CC1[CH]CSC1 + hydrogen atom ([H]) | 413.2 |
| C-H | C=CC1C[CH]SC1 + hydrogen atom ([H]) | 381.8 |
| C-H | C=CC1[CH]SCC1 + hydrogen atom ([H]) | 381.2 |
| C-H | C=C[C]1CCSC1 + hydrogen atom ([H]) | 349.8 |